## Isomers, calculated (isolated molecules, 298.15 K)

### C11H13N2P (±0.03 eV)

isomer: ΔH relative to the lowest isomer listed (eV)
CP(C)C1(C#Cc2ncccn2)CC1: 2.489
CP(C)[C@H]1N[C@@H]1c1ccc(C#N)cc1: 1.055
CP(C)/C=N/Cc1ccc(C#N)cc1: 0.749
Cc1cc(P(C)C)c2cnncc2c1: 0.646
CP(C)c1cc(-c2ccccc2)[nH]n1: 0.238
CP(C)c1ccc(-c2ccncc2)[nH]1: 0.000

### C9H11NO (±0.009 eV)

C#C/C(=C/C=C)C(=O)N(C)C: 0.038
C#C/C(=C\C=C)C(=O)N(C)C: 0.000